Geometry of N#C[C@@H]1CCC[C@H](CO)O1, C7H11NO2, computed (gas phase, Å, at the energy minimum):

21
N#C[C@@H]1CCC[C@H](CO)O1
N -3.2558 0.8109 -2.1289
C -2.2875 0.3910 -1.6586
C -1.0841 -0.1927 -1.0519
C -1.4446 -1.2213 0.0153
C -0.1665 -1.7378 0.6650
C 0.6886 -0.5720 1.1516
C 0.9197 0.4143 0.0223
C 1.6501 1.6631 0.4548
O 1.8830 2.5375 -0.6268
O -0.3285 0.8710 -0.5089
H -0.5093 -0.6798 -1.8502
H -2.0151 -2.0305 -0.4403
H -2.0814 -0.7344 0.7552
H 0.4004 -2.3203 -0.0665
H -0.4085 -2.4089 1.4880
H 0.1834 -0.0543 1.9706
H 1.6497 -0.9292 1.5242
H 1.4822 -0.0663 -0.7895
H 2.6238 1.3916 0.8590
H 1.0717 2.1531 1.2445
H 1.0286 2.7150 -1.0289

Rotational constants (GHz): 1.801, 1.037, 0.692